Calculated positions (bohr), a relaxed molecule. Atoms in no particular order

| atom | x (bohr) | y (bohr) | z (bohr) |
| --- | --- | --- | --- |
| C1 | -3.876 | 3.141 | 2.620 |
| C2 | 3.079 | -0.032 | 0.022 |
| H3 | -0.799 | 2.109 | -3.812 |
| C4 | 0.932 | -3.810 | 1.317 |
| O5 | -0.816 | -1.787 | 1.445 |
| C6 | 2.147 | -3.478 | -3.194 |
| C7 | -2.356 | 2.337 | -2.489 |
| H8 | -5.206 | 4.584 | 2.002 |
| H9 | -3.574 | 3.861 | -3.141 |
| H10 | 4.762 | 0.476 | 1.079 |
| O11 | 1.764 | -1.945 | -4.834 |
| H12 | 1.759 | -4.170 | 3.178 |
| H13 | 4.750 | -3.845 | -0.198 |
| C14 | 0.679 | 0.456 | 1.608 |
| C15 | 2.958 | -2.872 | -0.526 |
| H16 | -0.075 | -5.492 | 0.688 |
| H17 | -4.781 | 1.294 | 2.584 |
| H18 | 1.881 | -5.516 | -3.576 |
| P19 | -1.166 | 3.181 | 0.573 |
| O20 | 0.350 | 5.522 | 0.665 |
| H21 | -3.269 | 3.579 | 4.537 |
| H22 | -3.425 | 0.581 | -2.393 |
| H23 | 3.082 | 1.034 | -1.737 |
| H24 | 1.202 | 0.795 | 3.585 |

Bonds of each atom but hydrogen, with their lengths:
C1: H8 2.057, H17 2.057, P19 3.396, H21 2.058
C2: H10 2.051, C14 2.918, C15 2.895, H23 2.057
C4: O5 2.677, H12 2.068, C15 2.895, H16 2.059
O5: C4 2.677, C14 2.700
C6: O11 2.277, C15 2.854, H18 2.090
C7: H3 2.056, H9 2.057, P19 3.392, H22 2.058
O11: C6 2.277
C14: C2 2.918, O5 2.700, P19 3.450, H24 2.073
C15: C2 2.895, C4 2.895, C6 2.854, H13 2.065
P19: C1 3.396, C7 3.392, C14 3.450, O20 2.791
O20: P19 2.791

Double bonds: C6=O11, P19=O20

SMILES: CP(C)(=O)[C@@H]1C[C@H](C=O)CO1

Atoms in the order of the SMILES: C7, P19, C1, O20, C14, C2, C15, C6, O11, C4, O5